Binding of pairs of molecules, computed (isolated molecules, best geometry found, against the relaxed molecules far apart, machine-learned potential, ±0.4 kJ/mol)

pair	interaction energy (kJ/mol)	closest contact
COCCCN with OC=O	-58.4	N···H 1.69 Å